Calculated positions (Å), a relaxed molecule. Atoms in the order of the SMILES, hydrogens last

O=C(/C=C/[C@H](O)Br)C(F)(F)F

atom  x (Å)   y (Å)   z (Å)
O1    -1.645  1.695   -0.748
C2    -0.825  1.408   0.086
C3    -0.039  0.158   0.123
C4    -0.245  -0.772  -0.813
C5    0.485   -2.060  -0.856
O6    1.348   -2.175  0.207
Br7   1.464   -2.110  -2.589
C8    -0.536  2.384   1.244
F9    -0.783  1.785   2.414
F10   0.754   2.736   1.234
F11   -1.271  3.475   1.166
H12   0.683   0.014   0.912
H13   -0.976  -0.603  -1.593
H14   -0.195  -2.905  -0.952
H15   1.781   -3.030  0.168